Computed conformers (isolated molecules, atoms numbered as in the SMILES, hydrogens last, machine-learned potential, ±0.1 kcal/mol):

CCCO[C@@]1(CO)NC[C@@]2(NC)NC[C@@H](F)[C@H]2[C@@H]1C(N)=O:

| conformer | shape | ΔE (kcal/mol) |
| --- | --- | --- |
| 1 | C1-C2-C3-O4 -61°; C2-C3-O4-C5 -165°; C3-O4-C5-C6 -53°; O4-C5-C6-O7 -45°; C5-C6-O7-H31 -84°; hydrogen bond O7-H···O21 2.15 Å; hydrogen bond N20-H···O4 2.28 Å | 0.00 |
| 2 | C1-C2-C3-O4 61°; C2-C3-O4-C5 179°; C3-O4-C5-C6 -159°; O4-C5-C6-O7 -169°; C5-C6-O7-H31 80°; hydrogen bond O7-H···O21 2.00 Å; hydrogen bond N11-H···O7 2.17 Å | 0.82 |
| 3 | C1-C2-C3-O4 64°; C2-C3-O4-C5 -167°; C3-O4-C5-C6 -46°; O4-C5-C6-O7 -45°; C5-C6-O7-H31 -86°; hydrogen bond O7-H···O21 2.14 Å | 3.80 |
| 4 | C1-C2-C3-O4 -179°; C2-C3-O4-C5 -174°; C3-O4-C5-C6 -67°; O4-C5-C6-O7 -41°; C5-C6-O7-H31 29°; hydrogen bond O7-H···O4 2.13 Å; hydrogen bond N20-H···O4 2.24 Å | 4.10 |
| 5 | C1-C2-C3-O4 60°; C2-C3-O4-C5 112°; C3-O4-C5-C6 -159°; O4-C5-C6-O7 66°; C5-C6-O7-H31 -56°; hydrogen bond N20-H···O4 2.04 Å | 4.89 |

CCCO[C@@]1(CO)NC[C@@]2(NC)NC[C@H](F)[C@H]2[C@H]1C(N)=O:

| conformer | shape | ΔE (kcal/mol) |
| --- | --- | --- |
| 1 | C1-C2-C3-O4 67°; C2-C3-O4-C5 -167°; C3-O4-C5-C6 -54°; O4-C5-C6-O7 -165°; C5-C6-O7-H31 82°; O4 on C5 axial; C6 on C5 equatorial; N11 on C10 axial; N13 on C10 equatorial; C15 on C17 axial; C19 on C18 equatorial; hydrogen bond O7-H···O21 1.96 Å | 0.00 |
| 2 | C1-C2-C3-O4 67°; C2-C3-O4-C5 -170°; C3-O4-C5-C6 -50°; O4-C5-C6-O7 -39°; C5-C6-O7-H31 -71°; O4 on C5 axial; C6 on C5 equatorial; N11 on C10 axial; N13 on C10 equatorial; C15 on C17 axial; C19 on C18 equatorial; hydrogen bond O7-H···O21 1.79 Å | 2.79 |
| 3 | C1-C2-C3-O4 -60°; C2-C3-O4-C5 -160°; C3-O4-C5-C6 -54°; O4-C5-C6-O7 -63°; C5-C6-O7-H31 19°; O4 on C5 axial; C6 on C5 equatorial; N11 on C10 axial; N13 on C10 equatorial; C15 on C17 axial; C19 on C18 equatorial; hydrogen bond N20-H···O4 2.03 Å | 4.97 |
| 4 | C1-C2-C3-O4 -61°; C2-C3-O4-C5 -175°; C3-O4-C5-C6 -57°; O4-C5-C6-O7 -34°; C5-C6-O7-H31 -53°; O4 on C5 axial; C6 on C5 equatorial; N11 on C10 axial; N13 on C10 equatorial; C15 on C17 axial; C19 on C18 equatorial; hydrogen bond N20-H···O4 2.03 Å | 5.03 |
| 5 | C1-C2-C3-O4 -58°; C2-C3-O4-C5 -110°; C3-O4-C5-C6 62°; O4-C5-C6-O7 63°; C5-C6-O7-H31 173°; O4 on C5 equatorial; C6 on C5 axial; N11 on C10 equatorial; N13 on C10 axial; C15 on C17 equatorial; C19 on C18 axial; hydrogen bond N20-H···N8 2.10 Å | 8.68 |

CO[C@@]12NCCCN[C@@H]1CNC[C@@H]2S(N)(=O)=O:

| conformer | shape | ΔE (kcal/mol) |
| --- | --- | --- |
| 1 | C1-O2-C3-N4 56°; C12-C13-S14-N15 56°; C13-S14-N15-H36 117°; hydrogen bond N4-H···O16 2.02 Å; hydrogen bond N8-H···O17 2.25 Å; hydrogen bond N11-H···O2 2.27 Å | 0.00 |
| 2 | C1-O2-C3-N4 -163°; C12-C13-S14-N15 165°; C13-S14-N15-H36 -152°; O2 on C3 equatorial; N4 on C3 axial; N8 on C9 equatorial; S14 on C13 equatorial; hydrogen bond N4-H···O17 2.01 Å | 0.51 |
| 3 | C1-O2-C3-N4 -163°; C12-C13-S14-N15 163°; C13-S14-N15-H36 83°; O2 on C3 equatorial; N4 on C3 axial; N8 on C9 equatorial; S14 on C13 equatorial; hydrogen bond N4-H···O17 2.02 Å | 0.71 |
| 4 | C1-O2-C3-N4 61°; C12-C13-S14-N15 -55°; C13-S14-N15-H36 -51°; hydrogen bond N4-H···O16 2.13 Å | 1.59 |
| 5 | C1-O2-C3-N4 42°; C12-C13-S14-N15 62°; C13-S14-N15-H36 113°; O2 on C3 axial; N4 on C3 equatorial; N8 on C9 axial; S14 on C13 axial; hydrogen bond N4-H···O17 1.99 Å; hydrogen bond N8-H···O16 2.22 Å | 1.59 |

CO[C@@]12NCCCN[C@H]1CNC[C@@H]2S(N)(=O)=O:

| conformer | shape | ΔE (kcal/mol) |
| --- | --- | --- |
| 1 | C1-O2-C3-N4 58°; C12-C13-S14-N15 54°; C13-S14-N15-H36 122°; O2 on C3 axial; N4 on C3 equatorial; N8 on C9 equatorial; S14 on C13 axial | 0.00 |
| 2 | C1-O2-C3-N4 57°; C12-C13-S14-N15 170°; C13-S14-N15-H36 90°; O2 on C3 axial; N4 on C3 equatorial; N8 on C9 equatorial; S14 on C13 axial | 0.03 |
| 3 | C1-O2-C3-N4 55°; C12-C13-S14-N15 56°; C13-S14-N15-H36 121°; O2 on C3 axial; N4 on C3 equatorial; N8 on C9 equatorial; S14 on C13 axial | 1.56 |
| 4 | C1-O2-C3-N4 40°; C12-C13-S14-N15 51°; C13-S14-N15-H36 121°; hydrogen bond N4-H···O16 2.19 Å | 2.83 |
| 5 | C1-O2-C3-N4 54°; C12-C13-S14-N15 172°; C13-S14-N15-H36 137°; O2 on C3 axial; N4 on C3 equatorial; N8 on C9 equatorial; S14 on C13 axial | 2.90 |

CO[C@@]12NCCCN[C@H]1CNC[C@H]2S(N)(=O)=O:

| conformer | shape | ΔE (kcal/mol) |
| --- | --- | --- |
| 1 | C1-O2-C3-N4 -30°; C12-C13-S14-N15 46°; C13-S14-N15-H36 81°; O2 on C3 axial; N4 on C3 equatorial; N8 on C9 equatorial; S14 on C13 equatorial; hydrogen bond N4-H···O16 1.97 Å | 0.00 |
| 2 | C1-O2-C3-N4 50°; C12-C13-S14-N15 -77°; C13-S14-N15-H36 127°; O2 on C3 axial; N4 on C3 equatorial; N8 on C9 equatorial; S14 on C13 equatorial; hydrogen bond N4-H···O17 2.02 Å | 0.74 |
| 3 | C1-O2-C3-N4 58°; C12-C13-S14-N15 -74°; C13-S14-N15-H36 128°; O2 on C3 axial; N4 on C3 equatorial; N8 on C9 equatorial; S14 on C13 equatorial; hydrogen bond N4-H···O17 1.98 Å | 3.70 |
| 4 | C1-O2-C3-N4 47°; C12-C13-S14-N15 168°; C13-S14-N15-H36 106°; O2 on C3 axial; N4 on C3 equatorial; N8 on C9 equatorial; S14 on C13 equatorial | 3.87 |
| 5 | C1-O2-C3-N4 -153°; C12-C13-S14-N15 61°; C13-S14-N15-H36 85°; O2 on C3 axial; N4 on C3 equatorial; N8 on C9 equatorial; S14 on C13 equatorial; hydrogen bond N4-H···O16 2.03 Å | 4.18 |

CSCC(=O)Nc1cccc([N+](=O)[O-])c1:

| conformer | shape | ΔE (kcal/mol) |
| --- | --- | --- |
| 1 | C1-S2-C3-C4 -68°; S2-C3-C4-O5 154°; C3-C4-N6-C7 -178°; C4-N6-C7-C8 3°; C10-C11-N12-O13 179° | 0.00 |
| 2 | C1-S2-C3-C4 68°; S2-C3-C4-O5 -154°; C3-C4-N6-C7 178°; C4-N6-C7-C8 180°; C10-C11-N12-O13 2° | 0.73 |
| 3 | C1-S2-C3-C4 -158°; S2-C3-C4-O5 -148°; C3-C4-N6-C7 178°; C4-N6-C7-C8 0°; C10-C11-N12-O13 -179° | 2.59 |